A distorted molecule, calculated positions (pm) and forces (nN, ±0.014). Atoms in the order of the SMILES, hydrogens last

C#CCCBr:

Energy above the relaxed shape: 105 zJ

atom	x (pm)	y (pm)	z (pm)	Fx (nN)	Fy (nN)	Fz (nN)
C1	110.2	-139.8	147.6	8.912	-7.537	14.546
C2	53.4	-98.8	60.3	-10.265	7.480	-16.409
C3	-19.0	-39.2	-59.9	-0.107	1.541	4.253
C4	-42.3	112.0	-31.2	1.161	0.224	2.137
Br5	-138.1	198.0	-172.4	-0.111	0.268	-0.891
H6	154.9	-192.7	229.9	-0.126	0.787	-0.627
H7	37.9	-49.5	-147.8	1.320	-0.251	-1.580
H8	-115.7	-83.8	-77.5	-0.275	-0.634	0.274
H9	-105.6	133.9	58.1	0.953	-1.075	-1.008
H10	54.9	165.4	-13.8	-1.461	-0.805	-0.695